Bond lengths and angles (calculated, isolated molecules, atoms numbered as in the SMILES, hydrogens last)

O=C(NC[N+](=O)[O-])OCCl

bond: length (Å)
O1=C2: 1.198
C2-N3: 1.371
N3-C4: 1.407
C4-N5: 1.528
N5=O6: 1.215
N5-O7: 1.218
C2-O8: 1.359
O8-C9: 1.405
C9-Cl10: 1.774
N3-H11: 1.005
C4-H12: 1.085
C4-H13: 1.083
C9-H14: 1.083
C9-H15: 1.081

angle: value (degrees)
O1-C2-N3: 124.8
O1-C2-O8: 125.1
N3-C2-O8: 110.1
C2-N3-C4: 123.1
N3-C4-N5: 113.4
C4-N5-O6: 118.5
C4-N5-O7: 114.9
O6-N5-O7: 126.6
C2-O8-C9: 114.7
O8-C9-Cl10: 110.9

O=C(NCc1ccccc1)OCCO

bond: length (Å)
O1=C2: 1.218
C2-N3: 1.350
N3-C4: 1.454
C4-C5: 1.507
C5:C6: 1.397
C6:C7: 1.389
C7:C8: 1.392
C8:C9: 1.389
C9:C10: 1.392
C2-O11: 1.343
O11-C12: 1.442
C12-C13: 1.514
C13-O14: 1.408
C10:C5: 1.392
N3-H15: 1.005
C4-H16: 1.089
C4-H17: 1.087
C6-H18: 1.082
C7-H19: 1.081
C8-H20: 1.081
C9-H21: 1.081
C10-H22: 1.083
C12-H23: 1.089
C12-H24: 1.087
C13-H25: 1.096
C13-H26: 1.091
O14-H27: 0.966

angle: value (degrees)
O1-C2-N3: 124.8
O1-C2-O11: 124.5
N3-C2-O11: 110.7
C2-N3-C4: 121.0
N3-C4-C5: 112.9
C4-C5-C6: 120.1
C4-C5-C10: 120.7
C6-C5-C10: 119.2
C5-C6-C7: 120.3
C6-C7-C8: 120.2
C7-C8-C9: 119.8
C8-C9-C10: 119.9
C9-C10-C5: 120.6
C2-O11-C12: 116.5

O=C(NCc1ccccc1)OCc1ccccc1

bond: length (Å)
O1=C2: 1.211
C2-N3: 1.356
N3-C4: 1.449
C4-C5: 1.511
C5:C6: 1.392
C6:C7: 1.392
C7:C8: 1.389
C8:C9: 1.392
C9:C10: 1.389
C2-O11: 1.352
O11-C12: 1.442
C12-C13: 1.501
C13:C14: 1.395
C14:C15: 1.389
C15:C16: 1.391
C16:C17: 1.391
C17:C18: 1.391
C10:C5: 1.396
C18:C13: 1.394
N3-H19: 1.005
C4-H20: 1.089
C4-H21: 1.089
C6-H22: 1.083
C7-H23: 1.081
C8-H24: 1.081
C9-H25: 1.081
C10-H26: 1.082
C12-H27: 1.086
C12-H28: 1.087
C14-H29: 1.083
C15-H30: 1.081
C16-H31: 1.081
C17-H32: 1.081
C18-H33: 1.081

angle: value (degrees)
O1-C2-N3: 125.4
O1-C2-O11: 124.4
N3-C2-O11: 110.1
C2-N3-C4: 120.1
N3-C4-C5: 113.4
C4-C5-C6: 120.2
C4-C5-C10: 120.8
C6-C5-C10: 119.0
C5-C6-C7: 120.7
C6-C7-C8: 120.0
C7-C8-C9: 119.7
C8-C9-C10: 120.3
C9-C10-C5: 120.4
C2-O11-C12: 114.3